Distorted molecules, calculated positions (bohr) and forces (hartree/bohr, ±0.00018). Atoms in the order of the SMILES, hydrogens last

C#CC[C@@H]1C[C@@H]1C(=C)C

Energy above the relaxed shape: 0.0819 hartree

21
positions, forces
C 2.274 -5.890 1.442 -0.1379 0.1080 -0.0352
C 0.344 -4.396 0.905 0.1559 -0.1156 0.0480
C -1.603 -2.625 0.939 -0.1068 -0.0051 -0.0323
C -1.343 -0.240 2.413 -0.0007 -0.0159 -0.0253
C -3.013 1.928 1.836 0.0117 0.0471 0.0635
C -0.284 2.061 1.140 0.0441 0.0155 0.0198
C 0.680 2.016 -1.472 0.0176 -0.0076 -0.0681
C -0.720 2.600 -3.634 -0.0278 0.0020 0.1501
C 3.607 1.058 -1.843 -0.0668 0.0674 0.0275
H 3.740 -7.176 1.376 0.0199 -0.0176 -0.0007
H -3.597 -3.702 1.664 0.0519 0.0256 -0.0187
H -2.033 -2.185 -1.145 0.0020 -0.0017 0.0280
H -0.898 -0.697 4.274 0.0113 0.0056 0.0314
H -4.227 1.757 0.314 -0.0270 -0.0021 -0.0233
H -3.573 3.297 3.507 0.0059 -0.0347 -0.0393
H 1.127 3.037 2.435 -0.0259 -0.0050 -0.0156
H -0.057 2.437 -5.353 0.0339 -0.0062 -0.0853
H -2.679 3.253 -3.259 0.0148 -0.0050 -0.0113
H 4.086 1.197 -3.758 0.0077 -0.0053 -0.0255
H 4.722 2.391 -0.735 0.0048 -0.0039 -0.0006
H 3.604 -0.697 -1.016 0.0112 -0.0455 0.0129

N#CCCOC(=N)CCCl

Energy above the relaxed shape: 0.1476 hartree

19
positions, forces
N 1.323 5.712 2.288 -0.0344 -0.0331 -0.0543
C 0.133 4.734 0.641 0.0588 0.0497 0.0828
C -1.482 3.696 -1.170 -0.0993 -0.0457 0.0569
C -0.413 2.084 -3.025 0.0418 0.0134 -0.0410
O 0.779 0.127 -1.953 0.0904 -0.0854 0.0688
C -0.342 -2.043 -0.823 -0.1077 0.1070 -0.1150
N -2.815 -2.093 -1.650 0.0667 -0.0672 0.0944
C 1.336 -3.477 0.768 -0.0934 -0.1273 -0.1139
C 1.975 -2.362 2.865 0.0724 0.1373 0.2159
Cl -0.779 -1.720 5.058 0.0112 -0.0042 -0.0161
H -2.688 5.032 -1.964 -0.0159 0.0306 -0.0153
H -3.117 2.314 -0.049 0.0466 0.0378 -0.0233
H -1.695 1.131 -4.129 -0.0429 0.0052 -0.0425
H 1.094 3.203 -4.057 -0.0183 -0.0188 0.0008
H -3.542 -3.597 -0.390 0.0056 0.0303 -0.0385
H 3.027 -3.923 -0.164 0.0216 -0.0123 -0.0253
H 0.065 -5.317 1.056 0.0363 0.0286 -0.0003
H 2.833 -0.203 2.663 -0.0206 -0.0591 0.0001
H 3.268 -3.389 4.301 -0.0188 0.0131 -0.0343